Acidities, calculated (gas phase, 298.15 K, ±1.9 kJ/mol):

**OC1CCCC1O**

ion formed: atom | deprotonation enthalpy (kJ/mol)
[O-]C1CCCC1O: O | 1502

**CC#CCS(=O)(=O)O**

CC#CCS(=O)(=O)[O-]: O | 1324
CC#C[CH-]S(=O)(=O)O: C | 1468